# Electron affinities of radicals (calculated, isolated molecules, 298.15 K, ±1.9 kJ/mol)

| radical | anion | electron affinity (kJ/mol) |
| --- | --- | --- |
| [O]CCc1c[nH]nn1 | [O-]CCc1c[nH]nn1 | 219.2 |
| OCCC1=C[N]N=N1 | OCCc1c[n-]nn1 | 350.9 |